## Computed enthalpies of homolysis (gas phase, 298.15 K, ±0.6 kcal/mol)

### CC(CCc1ccccc1)C(F)(F)F

bond  radicals formed                                     enthalpy of homolysis (kcal/mol)
C-C   [CH2]C(C)C(F)(F)F + [CH2]c1ccccc1 (benzyl radical)  78.3
C-H   CC(C[CH]c1ccccc1)C(F)(F)F + [H] (hydrogen atom)     88.0
C-C   C[CH]C(F)(F)F + [CH2]Cc1ccccc1                      90.8
C-C   [CH3] (methyl radical) + FC(F)(F)[CH]CCc1ccccc1     91.2
C-H   C[C](CCc1ccccc1)C(F)(F)F + [H] (hydrogen atom)      98.3
C-H   CC([CH]Cc1ccccc1)C(F)(F)F + [H] (hydrogen atom)     99.8
C-C   C[CH]CCc1ccccc1 + F[C](F)F                          100.4
C-H   [CH2]C(CCc1ccccc1)C(F)(F)F + [H] (hydrogen atom)    102.4
C-C   [CH2]CC(C)C(F)(F)F + [c]1ccccc1 (phenyl radical)    102.9
C-H   CC(CCc1[c]cccc1)C(F)(F)F + [H] (hydrogen atom)      112.4
C-H   CC(CCc1c[c]ccc1)C(F)(F)F + [H] (hydrogen atom)      112.6
C-H   CC(CCc1cc[c]cc1)C(F)(F)F + [H] (hydrogen atom)      113.0
C-F   CC(CCc1ccccc1)[C](F)F + [F] (fluorine atom)         127.4

### C=CCC=CC(=O)CN

bond  radicals formed                            enthalpy of homolysis (kcal/mol)
C-H   C=C[CH]C=CC(=O)CN + [H] (hydrogen atom)    73.3
C-H   C=CCC=CC(=O)[CH]N + [H] (hydrogen atom)    75.2
C-C   C=CCC=C[C]=O + [CH2]N                      76.7
C-N   [CH2]C(=O)C=CCC=C + [NH2] (amino radical)  81.2
C-C   [CH]=C (vinyl radical) + [CH2]C=CC(=O)CN   83.1
C-C   [CH2]C=C (allyl radical) + [CH]=CC(=O)CN   86.5
C-C   [CH]=CCC=C + NC[C]=O                       96.5
N-H   C=CCC=CC(=O)C[NH] + [H] (hydrogen atom)    100.2
C-H   C=CC[C]=CC(=O)CN + [H] (hydrogen atom)     108.1
C-H   C=[C]CC=CC(=O)CN + [H] (hydrogen atom)     108.2
C-H   C=CCC=[C]C(=O)CN + [H] (hydrogen atom)     109.6
C-H   [CH]=CCC=CC(=O)CN + [H] (hydrogen atom)    111.3

### O=CN1CCC([N+](=O)[O-])CC1

bond  radicals formed                                     enthalpy of homolysis (kcal/mol)
C-N   O=CN1CC[CH]CC1 + O=[N+][O-]                         61.2
C-H   O=CN1[CH]CC([N+](=O)[O-])CC1 + [H] (hydrogen atom)  94.0
C-H   O=CN1CC[C]([N+](=O)[O-])CC1 + [H] (hydrogen atom)   94.5
C-H   O=[C]N1CCC([N+](=O)[O-])CC1 + [H] (hydrogen atom)   94.6
C-N   [CH]=O (formyl radical) + O=[N+]([O-])C1CC[N]CC1    94.6
C-H   O=CN1C[CH]C([N+](=O)[O-])CC1 + [H] (hydrogen atom)  100.5

### CN(C)C(COc1ccccc1)=NO

bond  radicals formed                                   enthalpy of homolysis (kcal/mol)
C-O   [CH2]C(=NO)N(C)C + [O]c1ccccc1 (phenoxy radical)  55.9
N-O   CN(C)C(=[N])COc1ccccc1 + [OH] (hydroxyl radical)  61.7
C-N   [CH3] (methyl radical) + C[N]C(COc1ccccc1)=NO     72.1
O-H   CN(C)C(COc1ccccc1)=N[O] + [H] (hydrogen atom)     85.9
C-H   CN(C)C([CH]Oc1ccccc1)=NO + [H] (hydrogen atom)    88.4
C-C   CN(C)[C]=NO + [CH2]Oc1ccccc1                      92.1
C-H   [CH2]N(C)C(COc1ccccc1)=NO + [H] (hydrogen atom)   93.1
C-N   C[N]C + ON=[C]COc1ccccc1                          93.3
C-O   CN(C)C(C[O])=NO + [c]1ccccc1 (phenyl radical)     103.1
C-H   CN(C)C(COc1c[c]ccc1)=NO + [H] (hydrogen atom)     112.4
C-H   CN(C)C(COc1[c]cccc1)=NO + [H] (hydrogen atom)     113.4
C-H   CN(C)C(COc1cc[c]cc1)=NO + [H] (hydrogen atom)     113.6